**Reaction thermochemistry (computed, gas phase, 298.15 K, ±2 kJ/mol)**

reaction: type | ΔH (kJ/mol) | ΔG (kJ/mol) | log10 K
O=C(CCO)NCO + methane, C -> CC(=O)NCO + ethanol, CCO: exchange of groups with methane | 16 | 3 | -0.6
O=C(CCO)NCO + methane, C -> 1-propanol, CCCO + O=CNCO: exchange of groups with methane | 44 | 34 | -6.0
O=C(CCO)NCO -> O=CNC(=O)CCO + hydrogen, [H][H]: loss of hydrogen from the alcohol | 41 | 5 | -0.8
O=C(CCO)NCO + water, O -> NCO + O=C(O)CCO: hydrolysis of the C(=O)-N bond | 21 | 15 | -2.6
O=C(CCO)NCO + chlorine, ClCl -> O=C(NCO)C(Cl)CO + hydrogen chloride, Cl: chlorination of a saturated carbon | -124 | -119 | 20.9
O=C(CCO)NCO + chlorine, ClCl -> O=C(CCO)NC(O)Cl + hydrogen chloride, Cl: chlorination of a saturated carbon | -136 | -132 | 23.2
O=C(CCO)NCO -> C=CC(=O)NCO + water, O: loss of water | 40 | -7 | 1.2
O=C(CCO)NCO -> O=CCC(=O)NCO + hydrogen, [H][H]: loss of hydrogen from the alcohol | 77 | 40 | -6.9
O=C(CCO)NCS + methane, C -> CC(=O)NCS + ethanol, CCO: exchange of groups with methane | 21 | 8 | -1.4
O=C(CCO)NCS + chlorine, ClCl -> O=C(CCO)NC(S)Cl + hydrogen chloride, Cl: chlorination of a saturated carbon | -111 | -109 | 19.1
O=C(CCO)NCS -> C=CC(=O)NCS + water, O: loss of water | 45 | -3 | 0.5
O=C(CCO)NCS -> O=CCC(=O)NCS + hydrogen, [H][H]: loss of hydrogen from the alcohol | 81 | 44 | -7.6
O=C(CCO)NCS + water, O -> NCS + O=C(O)CCO: hydrolysis of the C(=O)-N bond | 23 | 17 | -2.9
O=C(CCO)NCS + chlorine, ClCl -> O=C(CC(O)Cl)NCS + hydrogen chloride, Cl: chlorination of a saturated carbon | -144 | -140 | 24.6
O=C(CCO)NCS + methane, C -> 1-propanol, CCCO + O=CNCS: exchange of groups with methane | 49 | 38 | -6.7
O=C(CCl)NCBr + hydrogen chloride, Cl -> O=C(CCl)NCCl + hydrogen bromide, Br: exchange of bromine for chlorine | 9 | 8 | -1.4
O=C(CCl)NCBr + water, O -> O=C(CO)NCBr + hydrogen chloride, Cl: exchange of chlorine for hydroxyl | 16 | 18 | -3.2
O=C(CCl)NCBr + water, O -> NCBr + O=C(O)CCl: hydrolysis of the C(=O)-N bond | 21 | 15 | -2.6
O=C(CCl)NCBr + chlorine, ClCl -> O=C(NCBr)C(Cl)Cl + hydrogen chloride, Cl: chlorination of a saturated carbon | -96 | -93 | 16.3
O=C(CCl)NCBr + methane, C -> chloroethane, CCCl + O=CNCBr: exchange of groups with methane | 32 | 24 | -4.2
O=C(CCl)NCBr + methane, C -> CC(=O)NCBr + chloromethane, CCl: exchange of groups with methane | 9 | 1 | -0.1
O=C(CCl)NCBr + chlorine, ClCl -> O=C(CCl)NC(Cl)Br + hydrogen chloride, Cl: chlorination of a saturated carbon | -103 | -100 | 17.6
O=C(CCl)NCBr + ammonia, N -> NCNC(=O)CCl + hydrogen bromide, Br: exchange of bromine for amino | 3 | 6 | -1.1
O=C(CCl)NCCO + water, O -> ethanolamine, NCCO + O=C(O)CCl: hydrolysis of the C(=O)-N bond | 41 | 34 | -5.9
O=C(CCl)NCCO + water, O -> O=C(CO)NCCO + hydrogen chloride, Cl: exchange of chlorine for hydroxyl | 17 | 18 | -3.2
O=C(CCl)NCCO + methane, C -> ethanol, CCO + CNC(=O)CCl: exchange of groups with methane | 25 | 10 | -1.8
O=C(CCl)NCCO + methane, C -> CC(=O)NCCO + chloromethane, CCl: exchange of groups with methane | 11 | 3 | -0.5
O=C(CCl)NCCO -> O=CCNC(=O)CCl + hydrogen, [H][H]: loss of hydrogen from the alcohol | 78 | 38 | -6.7
O=C(CCl)NCCO + chlorine, ClCl -> O=C(CCl)NC(Cl)CO + hydrogen chloride, Cl: chlorination of a saturated carbon | -131 | -130 | 22.7
O=C(CCl)NCCO + chlorine, ClCl -> O=C(CCl)NCC(O)Cl + hydrogen chloride, Cl: chlorination of a saturated carbon | -147 | -142 | 24.9
O=C(CCl)NCCO -> C=CNC(=O)CCl + water, O: loss of water | 30 | -19 | 3.3